Geometry and vibrations, calculated (isolated molecules, Å, at the energy minimum)

**N#CCNC(=O)[C@H](N)Br, C4H6BrN3O**

Frequencies (harmonic, cm-1): 15, 34, 67, 152, 220, 248, 305, 308, 343, 352, 475, 540, 574, 613, 686, 773, 879, 902, 943, 1042, 1106, 1145, 1182, 1232, 1248, 1284, 1383, 1417, 1492, 1549, 1674, 1771, 2302, 3064, 3122, 3128, 3516, 3607, 3617
Zero-point energy: 2.995 eV
Entropy at 298.15 K (vibrations below 60 cm^-1 counted as 60): 421.0 J/(mol K)
Rotational constants (GHz): 2.542, 0.470, 0.452

15
N#CCNC(=O)[C@H](N)Br
N 2.938 -2.195 1.165
C 2.134 -1.933 0.379
C 1.131 -1.571 -0.630
N 0.489 -0.322 -0.307
C -0.865 -0.230 -0.283
O -1.611 -1.157 -0.510
C -1.369 1.188 -0.000
N -0.352 2.057 0.489
Br -2.937 1.053 1.186
H 1.617 -1.535 -1.605
H 0.353 -2.333 -0.665
H 1.021 0.524 -0.185
H -1.775 1.580 -0.928
H -0.131 1.852 1.455
H -0.644 3.022 0.438

**N#CCNC(=O)[C@H](N)C(=O)O, C5H7N3O3**

Frequencies (harmonic, cm-1): 18, 55, 64, 97, 165, 237, 280, 318, 332, 338, 372, 390, 508, 559, 612, 628, 671, 693, 804, 889, 903, 914, 923, 989, 1053, 1095, 1148, 1199, 1264, 1275, 1285, 1308, 1383, 1392, 1453, 1472, 1592, 1658, 1758, 1821, 2300, 3066, 3082, 3137, 3420, 3481, 3545, 3601
Zero-point energy: 3.692 eV
Entropy at 298.15 K (vibrations below 60 cm^-1 counted as 60): 435.2 J/(mol K)
Rotational constants (GHz): 2.177, 0.608, 0.519

18
N#CCNC(=O)[C@H](N)C(=O)O
N -1.345 3.014 -2.892
C -1.556 2.073 -2.257
C -1.832 0.885 -1.432
N -0.841 0.701 -0.401
C 0.083 -0.274 -0.497
O 0.171 -1.050 -1.431
C 1.084 -0.343 0.668
N 1.869 -1.560 0.575
C 0.362 -0.266 2.020
O -0.316 0.680 2.338
O 0.557 -1.321 2.790
H -2.821 0.989 -0.992
H -1.822 0.005 -2.071
H -0.896 1.212 0.470
H 1.695 0.559 0.606
H 1.609 -2.036 -0.284
H 2.857 -1.361 0.532
H 1.141 -1.907 2.257

**N#CCNC(=O)[C@H](N)C1CC1, C7H11N3O**

Frequencies (harmonic, cm-1): 23, 47, 58, 77, 152, 218, 240, 276, 293, 321, 333, 345, 414, 541, 581, 640, 669, 749, 781, 834, 853, 876, 916, 928, 962, 969, 1053, 1055, 1080, 1093, 1115, 1140, 1152, 1202, 1223, 1239, 1282, 1304, 1327, 1350, 1386, 1435, 1473, 1476, 1520, 1551, 1657, 1758, 2296, 3026, 3076, 3130, 3142, 3155, 3161, 3232, 3249, 3506, 3589, 3594
Zero-point energy: 4.967 eV
Entropy at 298.15 K (vibrations below 60 cm^-1 counted as 60): 447.3 J/(mol K)
Rotational constants (GHz): 2.740, 0.537, 0.490

22
N#CCNC(=O)[C@H](N)C1CC1
N 2.107 -2.160 -3.918
C 1.739 -1.185 -3.418
C 1.234 0.042 -2.781
N 0.392 -0.241 -1.650
C 0.859 -0.093 -0.382
O 1.949 0.375 -0.114
C -0.132 -0.504 0.701
N -1.060 -1.517 0.199
C -0.911 0.708 1.141
C -1.388 0.779 2.567
C -0.280 1.678 2.090
H 0.698 0.623 -3.530
H 2.078 0.626 -2.420
H -0.471 -0.753 -1.751
H 0.481 -0.844 1.541
H -1.858 -1.580 0.817
H -0.623 -2.429 0.176
H -1.568 1.112 0.382
H -1.119 -0.040 3.220
H -2.354 1.217 2.758
H 0.726 1.461 2.415
H -0.500 2.725 1.956